# Calculated bond dissociation enthalpy by substituent (gas phase, 298.15 K, from a machine-learned potential, ±2 kJ/mol)

substituent: molecule | product | bond dissociation enthalpy (kJ/mol)
oxiranyl: C=NOC(=O)CC1CO1 | C=N[O] + O=[C]CC1CO1 | 302.7
carbamoyl: C=NOC(=O)CC(N)=O | C=N[O] + NC(=O)C[C]=O | 305.8
trimethylsilyl: C=NOC(=O)C[Si](C)(C)C | C=N[O] + C[Si](C)(C)C[C]=O | 299.6
methyl: C=NOC(=O)CC | C=N[O] + CC[C]=O | 300.8
propargyl: C#CCCC(=O)ON=C | C#CCC[C]=O + C=N[O] | 302.0
4-methoxyphenyl: C=NOC(=O)Cc1ccc(OC)cc1 | C=N[O] + COc1ccc(C[C]=O)cc1 | 299.6
dihydroxyboryl: C=NOC(=O)CB(O)O | C=N[O] + O=[C]CB(O)O | 307.7
cyclopropyl: C=NOC(=O)CC1CC1 | C=N[O] + O=[C]CC1CC1 | 300.2

ethynyl: C#Cc1nccc(C(C)(C)C)n1 | C#Cc1n[c]cc(C(C)(C)C)n1 + [H] | 446.3
methylsulfonyl: CC(C)(C)c1ccnc(S(C)(=O)=O)n1 | CC(C)(C)c1c[c]nc(S(C)(=O)=O)n1 + [H] | 451.7
H: CC(C)(C)c1ccncn1 | CC(C)(C)c1c[c]ncn1 + [H] | 442.1
amino: CC(C)(C)c1ccnc(N)n1 | CC(C)(C)c1c[c]nc(N)n1 + [H] | 445.1
mercapto: CC(C)(C)c1ccnc(S)n1 | CC(C)(C)c1c[c]nc(S)n1 + [H] | 446.9
carbamoyl: CC(C)(C)c1ccnc(C(N)=O)n1 | CC(C)(C)c1c[c]nc(C(N)=O)n1 + [H] | 448.2
acetoxy: CC(=O)Oc1nccc(C(C)(C)C)n1 | CC(=O)Oc1n[c]cc(C(C)(C)C)n1 + [H] | 450.0
cyclopropyl: CC(C)(C)c1ccnc(C2CC2)n1 | CC(C)(C)c1c[c]nc(C2CC2)n1 + [H] | 444.1

hydroxy: Oc1ccc2ccoc2c1 | Oc1ccc2c[c]oc2c1 + [H] | 500.9
cyano: N#Cc1ccc2ccoc2c1 | N#Cc1ccc2c[c]oc2c1 + [H] | 501.8
bromo: Brc1ccc2ccoc2c1 | Brc1ccc2c[c]oc2c1 + [H] | 501.2
amino: Nc1ccc2ccoc2c1 | Nc1ccc2c[c]oc2c1 + [H] | 500.5
benzyl: c1ccc(Cc2ccc3ccoc3c2)cc1 | [c]1cc2ccc(Cc3ccccc3)cc2o1 + [H] | 499.9
nitro: O=[N+]([O-])c1ccc2ccoc2c1 | O=[N+]([O-])c1ccc2c[c]oc2c1 + [H] | 501.8
acetoxy: CC(=O)Oc1ccc2ccoc2c1 | CC(=O)Oc1ccc2c[c]oc2c1 + [H] | 500.9
methoxycarbonyl: COC(=O)c1ccc2ccoc2c1 | COC(=O)c1ccc2c[c]oc2c1 + [H] | 500.0